Computed geometry and vibrations (isolated molecules, Å, at the energy minimum)

**CO[C@H](C)OC[C@H](c1cc[nH]c1)S(C)(=O)=O, C10H17NO4S**

Harmonic vibrations (cm^-1): 34, 43, 54, 63, 94, 98, 116, 144, 190, 193, 204, 245, 252, 258, 260, 302, 315, 328, 365, 397, 449, 492, 501, 524, 603, 638, 642, 678, 706, 719, 733, 792, 823, 854, 872, 905, 930, 955, 977, 985, 1006, 1027, 1058, 1086, 1093, 1118, 1135, 1155, 1162, 1163, 1191, 1196, 1229, 1235, 1256, 1289, 1306, 1344, 1354, 1362, 1375, 1402, 1424, 1425, 1438, 1452, 1469, 1476, 1478, 1493, 1501, 1513, 1515, 1528, 1529, 1608, 3009, 3024, 3032, 3046, 3056, 3065, 3105, 3110, 3138, 3147, 3153, 3171, 3188, 3256, 3277, 3283, 3695
Zero-point energy: 7.432 eV
Entropy at 298.15 K (vibrations below 60 cm^-1 counted as 60): 556.3 J/(mol K)
Rotational constants (GHz): 0.684, 0.371, 0.276

33
CO[C@H](C)OC[C@H](c1cc[nH]c1)S(C)(=O)=O C10H17NO4S
H -2.704 -0.159 -3.099
C -1.638 -0.291 -3.044
C -0.527 -1.202 0.572
N 0.501 -0.454 -3.593
H 1.783 -1.990 1.389
H 1.333 -0.709 -1.640
H 0.022 -0.180 4.463
H -0.151 0.658 2.912
S -2.045 1.043 0.078
H -2.361 -1.135 -0.482
C -0.769 2.199 -0.308
H 2.511 0.955 1.816
C 2.774 -0.088 1.652
H -1.125 3.150 0.081
H -0.255 -2.209 0.236
O -2.197 0.996 1.507
O 0.643 -0.416 0.736
C -1.426 -0.566 -0.470
C 1.540 -0.962 1.678
H 1.339 -0.500 -4.139
O -3.183 1.352 -0.742
H 1.388 0.740 3.816
H 3.470 -0.409 2.424
H -0.647 2.241 -1.385
H -0.927 -0.159 -5.152
H -1.063 -1.277 1.517
C -0.760 -0.277 -4.097
H 0.145 1.883 0.187
C -0.875 -0.488 -1.856
O 0.961 -1.104 2.943
H 3.258 -0.170 0.682
C 0.447 -0.580 -2.233
C 0.538 0.109 3.553

**CO[C@H](C)OC[C@@H](c1cc[nH]c1)S(C)(=O)=O, C10H17NO4S**

Harmonic vibrations (cm^-1): 17, 40, 45, 66, 84, 92, 98, 144, 185, 194, 206, 238, 252, 259, 273, 302, 315, 326, 368, 400, 448, 500, 508, 526, 604, 640, 643, 678, 703, 718, 733, 791, 821, 854, 875, 905, 931, 952, 976, 984, 1006, 1033, 1051, 1083, 1093, 1120, 1141, 1153, 1162, 1165, 1184, 1195, 1231, 1241, 1261, 1289, 1311, 1344, 1354, 1365, 1378, 1400, 1422, 1426, 1442, 1452, 1470, 1472, 1477, 1493, 1500, 1510, 1513, 1524, 1529, 1604, 3024, 3031, 3049, 3051, 3056, 3066, 3083, 3090, 3140, 3145, 3148, 3172, 3191, 3262, 3269, 3280, 3691
Zero-point energy: 7.429 eV
Entropy at 298.15 K (vibrations below 60 cm^-1 counted as 60): 558.9 J/(mol K)
Rotational constants (GHz): 0.615, 0.378, 0.274

33
CO[C@H](C)OC[C@@H](c1cc[nH]c1)S(C)(=O)=O C10H17NO4S
C 0.792 -0.205 3.289
C 0.749 0.739 -1.026
H 0.250 -0.073 4.207
C -1.467 1.008 -1.765
C 0.038 -2.634 -0.282
H 0.221 -2.733 0.784
O -1.421 2.408 -1.666
H -3.561 0.920 -2.199
S 1.460 -1.920 -1.046
H -1.406 2.443 0.414
N 2.084 -0.657 3.286
C 1.638 -0.270 -0.325
H -0.818 -1.999 -0.482
H -0.070 -3.609 -0.751
H -3.154 0.510 -0.520
H -1.099 0.805 -2.773
H 3.537 -1.083 1.776
C -2.841 0.415 -1.558
O 2.608 -2.677 -0.628
H 2.670 -0.050 -0.616
H -2.820 -0.642 -1.816
C 0.421 0.017 1.986
C -1.887 2.932 -0.435
O 1.192 -1.760 -2.449
H 2.614 -0.897 4.101
C 1.540 -0.310 1.165
H -2.970 2.834 -0.341
H 0.975 0.736 -2.094
H -0.538 0.366 1.648
O -0.613 0.394 -0.829
C 2.549 -0.726 2.004
H 0.954 1.734 -0.624
H -1.628 3.986 -0.434

**CP(C)/C=N/CC1CCC1, C8H16NP**

Harmonic vibrations (cm^-1): 28, 52, 63, 112, 145, 155, 172, 192, 235, 253, 298, 330, 358, 439, 512, 630, 684, 736, 758, 784, 798, 834, 894, 901, 910, 925, 938, 956, 968, 972, 987, 1024, 1094, 1136, 1172, 1204, 1228, 1257, 1260, 1270, 1279, 1298, 1316, 1325, 1338, 1361, 1398, 1460, 1462, 1477, 1479, 1483, 1489, 1494, 1518, 1661, 2953, 2963, 3030, 3039, 3039, 3050, 3056, 3062, 3067, 3112, 3120, 3121, 3127, 3128, 3133, 3144
Zero-point energy: 6.178 eV
Entropy at 298.15 K (vibrations below 60 cm^-1 counted as 60): 464.0 J/(mol K)
Rotational constants (GHz): 2.705, 0.432, 0.413

26
CP(C)/C=N/CC1CCC1 C8H16NP
P -3.231 0.248 -0.681
N -0.703 -0.714 -0.340
H -0.078 -1.727 1.419
H 2.871 -2.201 0.949
C 0.310 -1.404 0.442
C 2.340 -0.126 -0.627
H -3.004 1.806 -2.507
H -2.681 2.224 0.686
H 3.906 0.672 0.678
C 2.806 -1.143 1.209
H 1.246 0.377 1.184
C 3.621 -0.276 0.224
C 1.522 -0.518 0.621
H 2.272 -0.908 -1.385
C -1.839 -0.530 0.199
H 4.496 -0.722 -0.242
H -4.369 2.228 0.133
H -3.892 1.183 1.465
C -3.562 1.605 0.517
H 2.135 0.835 -1.091
H -2.057 -0.898 1.213
C -2.313 1.149 -1.980
H -1.493 1.729 -1.559
H -1.902 0.432 -2.687
H 0.609 -2.295 -0.116
H 2.992 -1.027 2.275

**CP(C)/C=N\CC1CCC1, C8H16NP**

Harmonic vibrations (cm^-1): 21, 47, 64, 120, 144, 164, 188, 195, 223, 254, 280, 363, 404, 487, 526, 645, 684, 728, 738, 770, 793, 832, 856, 895, 907, 923, 937, 941, 971, 975, 988, 996, 1081, 1132, 1175, 1204, 1232, 1260, 1260, 1272, 1277, 1303, 1316, 1329, 1343, 1360, 1405, 1467, 1470, 1479, 1481, 1483, 1486, 1491, 1518, 1653, 2974, 3028, 3033, 3047, 3050, 3052, 3054, 3066, 3074, 3112, 3117, 3119, 3120, 3129, 3132, 3132
Zero-point energy: 6.185 eV
Entropy at 298.15 K (vibrations below 60 cm^-1 counted as 60): 460.3 J/(mol K)
Rotational constants (GHz): 2.347, 0.516, 0.502

26
CP(C)/C=N\CC1CCC1 C8H16NP
H -1.026 1.722 -3.494
H 1.773 -2.285 -0.499
C -0.579 -0.378 -1.019
N -1.248 -0.955 0.135
H 0.491 -0.199 -0.848
C -1.242 0.932 -1.378
H 2.327 -1.684 3.499
C -0.571 -1.201 1.184
C 1.873 -2.431 0.575
H 2.931 -2.549 0.805
C 1.289 -1.586 3.186
P 1.238 -0.948 1.466
C -0.603 1.789 -2.494
H 0.805 -0.872 3.851
C -1.046 2.124 -0.413
H 0.797 -2.555 3.283
H -1.884 3.469 -1.924
H 0.472 1.613 -2.548
H -0.096 2.034 0.115
C -0.921 3.043 -1.649
H -2.303 0.768 -1.570
H 1.341 -3.338 0.861
H -0.676 -1.085 -1.847
H -1.129 -1.598 2.036
H -1.835 2.333 0.305
H -0.178 3.836 -1.619

**CC(=O)N[C@H]1C[C@H](C(N)=O)[C@H]2CCSC[C@]23COC[C@H]13, C14H22N2O3S**

Harmonic vibrations (cm^-1): 38, 57, 72, 74, 91, 96, 109, 146, 167, 188, 193, 221, 239, 260, 276, 325, 332, 348, 360, 387, 402, 409, 419, 456, 496, 512, 523, 548, 577, 615, 636, 643, 673, 686, 693, 714, 766, 778, 794, 838, 850, 903, 919, 934, 964, 974, 979, 983, 1001, 1016, 1022, 1046, 1063, 1068, 1094, 1096, 1112, 1116, 1130, 1141, 1154, 1169, 1179, 1199, 1218, 1228, 1242, 1256, 1278, 1280, 1292, 1298, 1318, 1319, 1326, 1345, 1360, 1362, 1370, 1391, 1394, 1398, 1400, 1408, 1413, 1430, 1466, 1480, 1480, 1485, 1493, 1511, 1515, 1523, 1547, 1662, 1715, 1739, 2972, 2985, 3005, 3008, 3035, 3040, 3041, 3059, 3059, 3061, 3089, 3091, 3100, 3105, 3114, 3114, 3134, 3145, 3149, 3500, 3645, 3679
Zero-point energy: 9.816 eV
Entropy at 298.15 K (vibrations below 60 cm^-1 counted as 60): 583.2 J/(mol K)
Rotational constants (GHz): 0.460, 0.251, 0.186

42
CC(=O)N[C@H]1C[C@H](C(N)=O)[C@H]2CCSC[C@]23COC[C@H]13 C14H22N2O3S
O 2.246 1.008 -2.668
C 0.932 -0.213 1.109
O 0.715 0.762 3.212
C -3.530 -1.004 1.073
H -0.846 -2.334 1.064
C -0.585 -0.221 1.486
H 4.932 1.129 -2.323
H -3.501 -1.679 0.218
H -1.158 1.364 0.191
C 4.440 0.162 -2.237
H 0.895 1.094 -0.587
O -2.906 0.575 -2.388
H -1.272 0.389 3.496
H 1.489 1.820 1.610
H 4.954 -0.436 -1.488
H -1.880 -1.289 -1.055
C -0.609 0.727 2.704
N -0.785 1.247 -2.763
C -1.715 0.494 -2.127
H 0.214 1.127 -2.670
H 3.154 -0.663 -0.166
C -2.948 0.358 0.729
H 0.353 -1.881 -0.775
C -1.000 -1.639 1.893
C 0.229 -0.866 -1.160
H -1.125 1.836 -3.503
H 1.348 -1.200 1.341
C 1.148 0.055 -0.366
H -4.572 -0.905 1.371
H -0.374 -1.973 2.723
N 2.543 -0.104 -0.735
H -3.075 1.019 1.590
H 4.506 -0.331 -3.203
C -1.465 0.323 0.343
H 2.557 0.613 2.361
H -0.909 1.735 2.389
C 1.532 0.819 2.061
H 0.518 -0.892 -2.210
C 2.989 0.392 -1.912
H -3.512 0.780 -0.103
C -1.228 -0.418 -1.006
S -2.701 -1.778 2.481

**CC(=O)N[C@H]1C[C@@H](C(N)=O)[C@H]2CCSC[C@]23COC[C@H]13, C14H22N2O3S**

Harmonic vibrations (cm^-1): 37, 58, 62, 84, 89, 108, 113, 126, 157, 162, 185, 212, 231, 252, 260, 279, 299, 331, 341, 347, 384, 390, 420, 480, 491, 531, 545, 587, 608, 628, 638, 648, 694, 702, 718, 722, 758, 771, 793, 823, 840, 862, 899, 936, 946, 959, 963, 980, 1009, 1016, 1026, 1058, 1061, 1067, 1073, 1096, 1103, 1106, 1113, 1136, 1155, 1166, 1188, 1203, 1218, 1230, 1239, 1270, 1280, 1296, 1300, 1306, 1316, 1325, 1333, 1347, 1351, 1370, 1377, 1384, 1387, 1397, 1403, 1413, 1418, 1463, 1471, 1479, 1482, 1483, 1487, 1496, 1520, 1537, 1566, 1630, 1728, 1738, 2990, 3010, 3012, 3025, 3033, 3045, 3053, 3055, 3058, 3060, 3065, 3078, 3078, 3090, 3117, 3125, 3132, 3141, 3144, 3533, 3606, 3750
Zero-point energy: 9.811 eV
Entropy at 298.15 K (vibrations below 60 cm^-1 counted as 60): 588.0 J/(mol K)
Rotational constants (GHz): 0.402, 0.294, 0.248

42
CC(=O)N[C@H]1C[C@@H](C(N)=O)[C@H]2CCSC[C@]23COC[C@H]13 C14H22N2O3S
H 1.585 -1.295 2.723
C 0.966 -1.793 1.967
H 0.151 4.208 -0.395
C -0.225 4.334 0.618
C -0.277 0.081 -2.327
O -1.314 3.024 2.300
O 0.188 1.194 -2.119
H -0.960 5.136 0.633
S 3.216 -0.829 -0.131
H 3.072 -2.183 -2.050
H -1.455 -1.577 -1.825
H 0.158 0.092 -4.313
C -0.869 3.082 1.162
H 1.535 0.867 -0.207
H -2.338 1.014 1.363
N -0.256 -0.446 -3.574
C -1.985 -0.052 -0.452
C -1.481 0.768 0.733
C 1.805 0.100 0.516
C 0.053 -1.578 -0.347
C -0.491 -0.013 1.597
H 0.670 -2.784 -2.021
H 1.489 -2.683 1.626
H -0.636 -1.350 -3.775
C 1.131 -2.344 -1.131
H -0.007 0.712 2.254
C 0.617 -0.792 0.858
C -0.921 -0.800 -1.270
C 2.353 -1.535 -1.550
H 1.478 -3.180 -0.522
H -1.338 -0.704 3.482
O -0.276 -2.201 2.515
H -0.591 -2.341 0.103
H 2.102 -0.729 -2.238
H 2.159 0.596 1.420
H -2.114 -1.424 2.066
H -2.660 -0.812 -0.056
N -0.930 2.038 0.303
H -0.456 2.069 -0.588
H 0.591 4.621 1.278
H -2.583 0.589 -1.102
C -1.160 -1.082 2.474